Conformers (calculated, gas phase, atoms numbered as in the SMILES, hydrogens last, ±0.4 kJ/mol)

**C=C[C@@H](S/C=C/Br)[N+](=O)[O-]**

conformer: shape | energy above the lowest (kJ/mol)
1: C1-C2-C3-S4 117°; C2-C3-S4-C5 48°; C3-S4-C5-C6 -125°; C2-C3-N8-O9 131° | 0.00
2: C1-C2-C3-S4 118°; C2-C3-S4-C5 -178°; C3-S4-C5-C6 -126°; C2-C3-N8-O9 139° | 0.61
3: C1-C2-C3-S4 116°; C2-C3-S4-C5 -74°; C3-S4-C5-C6 -127°; C2-C3-N8-O9 -66° | 7.62

**C=C[C@@H](S/C=C\Br)[N+](=O)[O-]**

1: C1-C2-C3-S4 118°; C2-C3-S4-C5 -175°; C3-S4-C5-C6 179°; C2-C3-N8-O9 141° | 0.00
2: C1-C2-C3-S4 117°; C2-C3-S4-C5 55°; C3-S4-C5-C6 -163°; C2-C3-N8-O9 137° | 1.59
3: C1-C2-C3-S4 119°; C2-C3-S4-C5 56°; C3-S4-C5-C6 -168°; C2-C3-N8-O9 -43° | 1.68
4: C1-C2-C3-S4 20°; C2-C3-S4-C5 56°; C3-S4-C5-C6 -174°; C2-C3-N8-O9 140° | 2.00
5: C1-C2-C3-S4 25°; C2-C3-S4-C5 -165°; C3-S4-C5-C6 174°; C2-C3-N8-O9 -34° | 4.67

**C(=N\[C@@H]1CNCCCN1)/[C@@H]1CCc2cscc21**

1: C1-N2-C3-C4 -115°; N2-C1-C10-C11 -2° | 0.00
2: C1-N2-C3-C4 -116°; N2-C1-C10-C11 -125° | 2.63
3: C1-N2-C3-C4 130°; N2-C1-C10-C11 -127° | 4.01

**COc1cc(C#N)c(C(=O)O)o1**

1: C1-O2-C3-C4 0°; C5-C8-C9-O10 180°; C8-C9-O11-H17 -180° | 0.00
2: C1-O2-C3-C4 -180°; C5-C8-C9-O10 -179°; C8-C9-O11-H17 -180° | 1.28
3: C1-O2-C3-C4 -1°; C5-C8-C9-O10 0°; C8-C9-O11-H17 180° | 1.34
4: C1-O2-C3-C4 180°; C5-C8-C9-O10 0°; C8-C9-O11-H17 180° | 4.33
5: C1-O2-C3-C4 0°; C5-C8-C9-O10 0°; C8-C9-O11-H17 0° | 12.48

**C=C/C=C(/C=C)C(=O)CO**

1: C1-C2-C3-C4 -179°; C3-C4-C5-C6 176°; C3-C4-C7-O8 -92°; C4-C7-C9-O10 178°; C7-C9-O10-H20 2°; hydrogen bond O10-H···O8 2.04 Å | 0.00
2: C1-C2-C3-C4 179°; C3-C4-C5-C6 40°; C3-C4-C7-O8 -6°; C4-C7-C9-O10 178°; C7-C9-O10-H20 1°; hydrogen bond O10-H···O8 1.97 Å | 2.41
3: C1-C2-C3-C4 -34°; C3-C4-C5-C6 -176°; C3-C4-C7-O8 112°; C4-C7-C9-O10 178°; C7-C9-O10-H20 6°; hydrogen bond O10-H···O8 2.04 Å | 8.43
4: C1-C2-C3-C4 179°; C3-C4-C5-C6 -168°; C3-C4-C7-O8 55°; C4-C7-C9-O10 16°; C7-C9-O10-H20 -65° | 13.27

**C=C/C=C(\C=C)C(=O)CO**

1: C1-C2-C3-C4 -175°; C3-C4-C5-C6 47°; C3-C4-C7-O8 -2°; C4-C7-C9-O10 178°; C7-C9-O10-H20 1°; hydrogen bond O10-H···O8 1.99 Å | 0.00
2: C1-C2-C3-C4 -179°; C3-C4-C5-C6 -136°; C3-C4-C7-O8 21°; C4-C7-C9-O10 172°; C7-C9-O10-H20 3°; hydrogen bond O10-H···O8 1.98 Å | 4.99
3: C1-C2-C3-C4 36°; C3-C4-C5-C6 -157°; C3-C4-C7-O8 -175°; C4-C7-C9-O10 179°; C7-C9-O10-H20 2°; hydrogen bond O10-H···O8 1.95 Å | 12.69
4: C1-C2-C3-C4 -175°; C3-C4-C5-C6 45°; C3-C4-C7-O8 170°; C4-C7-C9-O10 -53°; C7-C9-O10-H20 -67° | 17.09
5: C1-C2-C3-C4 38°; C3-C4-C5-C6 60°; C3-C4-C7-O8 4°; C4-C7-C9-O10 179°; C7-C9-O10-H20 1°; hydrogen bond O10-H···O8 1.99 Å | 22.52